Computed heats of reaction (isolated molecules, 298.15 K, ±3 kJ/mol)

| reaction | heat of reaction (kJ/mol) | Gibbs energy of reaction (kJ/mol) |
| --- | --- | --- |
| O=C=CCOC(F)(F)F + chlorine, ClCl → O=C=CC(Cl)OC(F)(F)F + hydrogen chloride, Cl | -110 | -107 |
| O=C=CCOC(F)(F)F + methane, C → ketene, C=C=O + CCOC(F)(F)F | -3 | -9 |